## Calculated isomers (gas phase, 298.15 K)

### C7H6N2O3 (±0.9 kJ/mol)

| isomer | ΔH relative to the lowest isomer listed (kJ/mol) |
| --- | --- |
| C#Cc1nonc1/C(=C/O)OC | 0.0 |
| C#Cc1nonc1/C(=C\O)OC | 1.6 |

### C7H8O3 (±0.8 kJ/mol)

| isomer | ΔH relative to the lowest isomer listed (kJ/mol) |
| --- | --- |
| C#C[C@@H]1C(=O)OC[C@H]1CO | 0.0 |
| C#C[C@@H]1C(=O)OC[C@@H]1CO | 1.9 |

### C3H5NO2S (±1.4 kJ/mol)

| isomer | ΔH relative to the lowest isomer listed (kJ/mol) |
| --- | --- |
| NC(=S)CC(=O)O | 0.0 |
| NC(=O)[C@@H]1O[C@H]1S | 137.3 |
| CS(=O)(=O)CC#N | 141.9 |
| C#CCS(N)(=O)=O | 254.8 |
| O=[N+]([O-])C/C=C\S | 385.5 |

### C7H9NO3S (±2 kJ/mol)

| isomer | ΔH relative to the lowest isomer listed (kJ/mol) |
| --- | --- |
| NCOC(=O)OCc1cccs1 | 0.0 |
| COc1ccc(S(C)(=O)=O)cn1 | 68.2 |
| CS(=O)(=O)c1ncccc1CO | 69.9 |
| CS(=O)(=O)c1cccnc1CO | 70.0 |
| COc1cccnc1S(C)(=O)=O | 119.1 |
| CS(=O)(=O)CC(=O)/C=C/CC#N | 122.9 |
| C[S@@](=O)COC(=O)/C=C/CC#N | 154.5 |
| CS(=O)(=O)c1ccccc1NO | 178.9 |
| C=C(C)c1cc(S(C)(=O)=O)no1 | 234.5 |
| CS(=O)(=O)[C@@H]1CN1c1ccco1 | 235.5 |
| C=CCc1cc(S(C)(=O)=O)no1 | 256.6 |
| CO/C(=N/O)c1ccsc1OC | 278.7 |